Conformers (computed, isolated molecules, atoms numbered as in the SMILES, hydrogens last, ±0.1 kcal/mol)

CC(=O)c1cccc(OCC#N)c1:

conformer	shape	ΔE (kcal/mol)
1	C1-C2-C4-C5 -5°; C7-C8-O9-C10 178°; C8-O9-C10-C11 -71°	0.00
2	C1-C2-C4-C5 0°; C7-C8-O9-C10 180°; C8-O9-C10-C11 180°	0.23
3	C1-C2-C4-C5 -177°; C7-C8-O9-C10 -175°; C8-O9-C10-C11 -72°	0.44
4	C1-C2-C4-C5 179°; C7-C8-O9-C10 4°; C8-O9-C10-C11 -73°	0.63
5	C1-C2-C4-C5 1°; C7-C8-O9-C10 8°; C8-O9-C10-C11 -74°	0.63

CC(=O)c1cccc(OCC(=O)O)c1:

conformer	shape	ΔE (kcal/mol)
1	C1-C2-C4-C5 0°; C7-C8-O9-C10 179°; C8-O9-C10-C11 -74°; O9-C10-C11-O12 -5°; C10-C11-O13-H23 179°	0.00
2	C1-C2-C4-C5 0°; C7-C8-O9-C10 -180°; C8-O9-C10-C11 72°; O9-C10-C11-O12 -167°; C10-C11-O13-H23 179°	0.66
3	C1-C2-C4-C5 0°; C7-C8-O9-C10 180°; C8-O9-C10-C11 -180°; O9-C10-C11-O12 0°; C10-C11-O13-H23 180°	0.79
4	C1-C2-C4-C5 0°; C7-C8-O9-C10 179°; C8-O9-C10-C11 -180°; O9-C10-C11-O12 -180°; C10-C11-O13-H23 0°	0.79

CC(=O)c1cccc(OCCl)c1:

conformer	shape	ΔE (kcal/mol)
1	C1-C2-C4-C5 -4°; C7-C8-O9-C10 -177°; C8-O9-C10-Cl11 -76°	0.00
2	C1-C2-C4-C5 -177°; C7-C8-O9-C10 -173°; C8-O9-C10-Cl11 -78°	0.36
3	C1-C2-C4-C5 -1°; C7-C8-O9-C10 -8°; C8-O9-C10-Cl11 78°	0.54
4	C1-C2-C4-C5 -1°; C7-C8-O9-C10 -118°; C8-O9-C10-Cl11 74°	1.46
5	C1-C2-C4-C5 0°; C7-C8-O9-C10 -180°; C8-O9-C10-Cl11 180°	2.62

CC(=O)c1cccc(OCN)c1:

conformer	shape	ΔE (kcal/mol)
1	C1-C2-C4-C5 -4°; C7-C8-O9-C10 -176°; C8-O9-C10-N11 74°; O9-C10-N11-H21 57°	0.00
2	C1-C2-C4-C5 0°; C7-C8-O9-C10 179°; C8-O9-C10-N11 -179°; O9-C10-N11-H21 60°	0.03
3	C1-C2-C4-C5 180°; C7-C8-O9-C10 0°; C8-O9-C10-N11 -180°; O9-C10-N11-H21 -60°	0.81
4	C1-C2-C4-C5 0°; C7-C8-O9-C10 0°; C8-O9-C10-N11 -180°; O9-C10-N11-H21 60°	0.90
5	C1-C2-C4-C5 180°; C7-C8-O9-C10 -179°; C8-O9-C10-N11 179°; O9-C10-N11-H21 -60°	0.98

CC(=O)c1cccc(OC[N+](=O)[O-])c1:

conformer	shape	ΔE (kcal/mol)
1	C1-C2-C4-C5 2°; C7-C8-O9-C10 176°; C8-O9-C10-N11 77°; O9-C10-N11-O12 5°	0.00
2	C1-C2-C4-C5 -177°; C7-C8-O9-C10 -168°; C8-O9-C10-N11 -78°; O9-C10-N11-O12 -10°	0.54
3	C1-C2-C4-C5 -178°; C7-C8-O9-C10 -10°; C8-O9-C10-N11 79°; O9-C10-N11-O12 -173°	0.63
4	C1-C2-C4-C5 0°; C7-C8-O9-C10 11°; C8-O9-C10-N11 -79°; O9-C10-N11-O12 176°	0.64

CC(C)(C)COc1cccc(C(N)=O)c1:

conformer	shape	ΔE (kcal/mol)
1	C1-C2-C5-O6 61°; C2-C5-O6-C7 179°; C5-O6-C7-C8 -178°; C10-C11-C12-N13 -19°; C11-C12-N13-H30 -172°	0.00
2	C1-C2-C5-O6 -61°; C2-C5-O6-C7 -180°; C5-O6-C7-C8 -1°; C10-C11-C12-N13 -162°; C11-C12-N13-H30 21°	0.75
3	C1-C2-C5-O6 -61°; C2-C5-O6-C7 179°; C5-O6-C7-C8 1°; C10-C11-C12-N13 21°; C11-C12-N13-H30 172°	0.80
4	C1-C2-C5-O6 -60°; C2-C5-O6-C7 179°; C5-O6-C7-C8 -177°; C10-C11-C12-N13 -157°; C11-C12-N13-H30 24°	0.92